## Geometry, calculated (isolated molecules, Å, at the energy minimum)

28
C10H14N2O2
O 0.7586 1.0498 -1.3470
H 3.9998 0.7114 -0.7579
N 3.2760 2.6679 -0.7588
C -1.2054 -3.2548 2.3088
H 2.5160 3.2007 -1.1611
H -1.5487 -1.5326 0.5074
C 3.1655 1.2706 -1.1781
N -0.5724 -1.5188 0.7417
C -1.6383 0.6186 -1.2893
C 0.2140 -0.5894 0.0564
H -1.6053 2.6814 -0.4897
H -1.3681 -2.9488 3.3404
H -2.8609 2.4016 -1.7831
O 1.0235 -2.4274 2.0817
C 1.6369 -0.4218 0.0906
C -2.2273 1.9776 -1.0203
H 3.2708 1.2399 -2.2630
C -0.1333 -2.3749 1.7125
H 3.1664 2.7291 0.2456
H -2.4536 0.7149 0.7789
H 2.3359 -0.9751 0.6881
C -0.2802 0.3273 -0.8215
H -1.9348 0.1587 -2.2238
H -3.7146 0.4105 -0.5057
H -0.8425 -4.2790 2.3186
C 1.9066 0.5829 -0.7814
H -2.1501 -3.2099 1.7711
C -2.7344 0.7897 -0.2612
SMILES: CC(=O)Nc1cc(CN)oc1C1CC1